Calculated positions (pm) and forces (nN, ±0.014), a distorted molecule. Atoms in the order of the SMILES, hydrogens last

O=CCOC(=O)OCc1ccco1

Energy above the relaxed shape: 679 zJ

Positions:
O1 -240.2 155.0 316.5
C2 -216.9 88.2 216.6
C3 -300.1 88.7 94.7
O4 -248.0 14.7 12.5
C5 -136.5 38.6 -45.7
O6 -76.2 147.5 -5.6
O7 -89.8 -32.2 -153.1
C8 46.7 -6.7 -218.0
C9 154.5 -44.0 -104.9
C10 213.5 9.3 -11.6
C11 317.2 -83.6 29.0
C12 290.5 -195.9 -33.8
O13 179.6 -172.9 -121.8
H14 -136.0 16.8 232.9
H15 -405.7 46.3 134.7
H16 -317.8 191.6 60.1
H17 33.5 -64.6 -311.1
H18 42.8 103.3 -210.6
H19 198.5 114.3 30.3
H20 380.7 -85.2 114.1
H21 326.7 -298.1 -52.9

Forces:
O1 -0.321 -0.045 -1.694
C2 0.169 2.244 6.103
C3 -9.069 8.810 11.933
O4 3.089 -15.466 -14.285
C5 9.331 10.498 -1.131
O6 -2.267 -6.418 -2.591
O7 -3.698 -1.447 2.757
C8 -1.618 3.083 8.120
C9 -12.038 -5.518 -15.376
C10 7.669 10.679 11.368
C11 -0.694 0.247 2.732
C12 -2.885 -4.199 -4.895
O13 4.709 -2.840 1.024
H14 0.375 -0.858 -1.670
H15 3.485 1.224 -1.956
H16 0.081 -0.210 0.329
H17 1.317 0.866 1.162
H18 0.732 -0.471 -2.322
H19 0.522 -2.745 -1.438
H20 0.921 1.104 0.504
H21 0.191 1.459 1.331